## Conformers of COCC[P@@H]OC(C)=O (calculated, isolated molecules, atoms numbered as in the SMILES, hydrogens last, ±0.1 kcal/mol)

conformer: shape, relative energy (kcal/mol)
- 1: C1-O2-C3-C4 -175°; O2-C3-C4-P5 75°; C3-C4-P5-O6 -52°; C4-P5-O6-C7 75°; P5-O6-C7-C8 -168°, 0.00
- 2: C1-O2-C3-C4 178°; O2-C3-C4-P5 -62°; C3-C4-P5-O6 -40°; C4-P5-O6-C7 -76°; P5-O6-C7-C8 -172°, 0.19
- 3: C1-O2-C3-C4 171°; O2-C3-C4-P5 -81°; C3-C4-P5-O6 72°; C4-P5-O6-C7 -92°; P5-O6-C7-C8 178°, 0.81
- 4: C1-O2-C3-C4 178°; O2-C3-C4-P5 168°; C3-C4-P5-O6 88°; C4-P5-O6-C7 -88°; P5-O6-C7-C8 -172°, 0.95
- 5: C1-O2-C3-C4 176°; O2-C3-C4-P5 -66°; C3-C4-P5-O6 -56°; C4-P5-O6-C7 166°; P5-O6-C7-C8 172°, 1.03